Conformers, calculated (gas phase, atoms numbered as in the SMILES, hydrogens last, machine-learned potential, ±0.1 kcal/mol)

CC(=O)C[C@@H](C=O)/C=C\c1ccco1

| conformer | shape | relative energy (kcal/mol) |
| --- | --- | --- |
| 1 | C1-C2-C4-C5 -151°; C2-C4-C5-C6 65°; C4-C5-C6-O7 3°; C4-C5-C8-C9 153°; C8-C9-C10-C11 -174° | 0.00 |
| 2 | C1-C2-C4-C5 179°; C2-C4-C5-C6 -60°; C4-C5-C6-O7 -37°; C4-C5-C8-C9 162°; C8-C9-C10-C11 -178° | 0.80 |
| 3 | C1-C2-C4-C5 -173°; C2-C4-C5-C6 -62°; C4-C5-C6-O7 -44°; C4-C5-C8-C9 82°; C8-C9-C10-C11 178° | 0.87 |
| 4 | C1-C2-C4-C5 176°; C2-C4-C5-C6 63°; C4-C5-C6-O7 46°; C4-C5-C8-C9 91°; C8-C9-C10-C11 176° | 1.03 |
| 5 | C1-C2-C4-C5 167°; C2-C4-C5-C6 163°; C4-C5-C6-O7 -4°; C4-C5-C8-C9 153°; C8-C9-C10-C11 -174° | 1.22 |

C=C(CO/C=C\[S@@](C)=O)CC(=O)O

| conformer | shape | relative energy (kcal/mol) |
| --- | --- | --- |
| 1 | C1-C2-C3-O4 128°; C2-C3-O4-C5 -68°; C3-O4-C5-C6 152°; C5-C6-S7-C8 85°; C1-C2-C10-C11 118° | 0.00 |
| 2 | C1-C2-C3-O4 -15°; C2-C3-O4-C5 -74°; C3-O4-C5-C6 163°; C5-C6-S7-C8 81°; C1-C2-C10-C11 109° | 0.60 |
| 3 | C1-C2-C3-O4 143°; C2-C3-O4-C5 162°; C3-O4-C5-C6 169°; C5-C6-S7-C8 85°; C1-C2-C10-C11 132° | 1.00 |
| 4 | C1-C2-C3-O4 13°; C2-C3-O4-C5 76°; C3-O4-C5-C6 177°; C5-C6-S7-C8 76°; C1-C2-C10-C11 -108° | 1.09 |
| 5 | C1-C2-C3-O4 -131°; C2-C3-O4-C5 -167°; C3-O4-C5-C6 172°; C5-C6-S7-C8 81°; C1-C2-C10-C11 -120° | 1.11 |

CP(C)CCc1nnn(/C=C/F)c1Br

| conformer | shape | relative energy (kcal/mol) |
| --- | --- | --- |
| 1 | C1-P2-C4-C5 178°; P2-C4-C5-C6 64°; C4-C5-C6-N7 74°; N8-N9-C10-C11 3° | 0.00 |
| 2 | C1-P2-C4-C5 -173°; P2-C4-C5-C6 -63°; C4-C5-C6-N7 -65°; N8-N9-C10-C11 -3° | 0.08 |
| 3 | C1-P2-C4-C5 76°; P2-C4-C5-C6 178°; C4-C5-C6-N7 88°; N8-N9-C10-C11 -1° | 0.51 |
| 4 | C1-P2-C4-C5 177°; P2-C4-C5-C6 -179°; C4-C5-C6-N7 -87°; N8-N9-C10-C11 -1° | 0.58 |
| 5 | C1-P2-C4-C5 -179°; P2-C4-C5-C6 -66°; C4-C5-C6-N7 108°; N8-N9-C10-C11 1° | 0.79 |

CP(C)CCc1nnn(/C=C\F)c1Br

| conformer | shape | relative energy (kcal/mol) |
| --- | --- | --- |
| 1 | C1-P2-C4-C5 77°; P2-C4-C5-C6 65°; C4-C5-C6-N7 74°; N8-N9-C10-C11 4° | 0.00 |
| 2 | C1-P2-C4-C5 88°; P2-C4-C5-C6 -64°; C4-C5-C6-N7 -65°; N8-N9-C10-C11 1° | 0.01 |
| 3 | C1-P2-C4-C5 176°; P2-C4-C5-C6 179°; C4-C5-C6-N7 88°; N8-N9-C10-C11 -1° | 0.49 |
| 4 | C1-P2-C4-C5 -76°; P2-C4-C5-C6 179°; C4-C5-C6-N7 87°; N8-N9-C10-C11 0° | 0.60 |
| 5 | C1-P2-C4-C5 62°; P2-C4-C5-C6 47°; C4-C5-C6-N7 -108°; N8-N9-C10-C11 -2° | 0.69 |

C=CCNC(=O)c1cccc(C(C)=O)c1

| conformer | shape | relative energy (kcal/mol) |
| --- | --- | --- |
| 1 | C1-C2-C3-N4 -121°; C2-C3-N4-C5 -88°; C3-N4-C5-O6 -5°; N4-C5-C7-C8 -162°; C10-C11-C12-C13 -1° | 0.00 |
| 2 | C1-C2-C3-N4 119°; C2-C3-N4-C5 146°; C3-N4-C5-O6 -1°; N4-C5-C7-C8 -161°; C10-C11-C12-C13 0° | 0.14 |
| 3 | C1-C2-C3-N4 121°; C2-C3-N4-C5 88°; C3-N4-C5-O6 6°; N4-C5-C7-C8 -20°; C10-C11-C12-C13 -178° | 0.18 |
| 4 | C1-C2-C3-N4 120°; C2-C3-N4-C5 155°; C3-N4-C5-O6 -3°; N4-C5-C7-C8 23°; C10-C11-C12-C13 -179° | 0.33 |
| 5 | C1-C2-C3-N4 -6°; C2-C3-N4-C5 98°; C3-N4-C5-O6 5°; N4-C5-C7-C8 -19°; C10-C11-C12-C13 -179° | 0.34 |